# Tautomers, calculated (gas phase, 298.15 K, ±0.3 to 0.7 kcal/mol)

tautomer A,tautomer B,ΔH (A to B) (kcal/mol),ΔG (A to B) (kcal/mol),B at equilibrium (%)
CCC(O)C(C)=O,CCC(=O)C(C)O,0.2,0.1,47
CCC(O)C(C)=O,CC=C(O)C(C)O,11.4,11.3,<1
CCC(O)C(C)=O,C=C(O)C(O)CC,13.3,13.6,<1
CCC(O)C(C)=O,CCC(O)=C(C)O,14.3,13.3,<1
CCCC(=O)C(O)C(C)C,CCCC(O)C(=O)C(C)C,1.2,0.9,19
CCCC(=O)C(O)C(C)C,CCCC(O)=C(O)C(C)C,11.0,10.5,<1
CCCC(=O)C(O)C(C)C,CCCC(O)C(O)=C(C)C,12.7,12.0,<1
CCCC(=O)C(O)C(C)C,CCC=C(O)C(O)C(C)C,12.7,12.5,<1
CCCC(=O)C(O)c1ccc(Cl)cc1,CCCC(O)=C(O)c1ccc(Cl)cc1,8.2,8.0,<1
CCCC(=O)C(O)c1ccc(Cl)cc1,CCCC(O)C(=O)c1ccc(Cl)cc1,-0.5,-0.5,70
CCCC(=O)C(O)c1ccc(Cl)cc1,CCC=C(O)C(O)c1ccc(Cl)cc1,12.4,12.0,<1
CN(C)C(O)C(=O)CCF,CN(C)C(O)C(O)=CCF,11.0,10.9,<1
CN(C)C(O)C(=O)CCF,CN(C)C(O)=C(O)CCF,9.4,9.3,<1
CN(C)C(O)C(=O)CCF,CN(C)C(=O)C(O)CCF,-14.3,-15.0,>99
COC(=O)C(O)C(=O)Cc1ccc(Cl)cc1,COC(O)C(=O)C(O)=Cc1ccc(Cl)cc1,16.5,16.5,<1
COC(=O)C(O)C(=O)Cc1ccc(Cl)cc1,COC(=O)C(O)C(O)=Cc1ccc(Cl)cc1,6.2,6.2,<1
COC(=O)C(O)C(=O)Cc1ccc(Cl)cc1,COC(=O)C(=O)C(O)Cc1ccc(Cl)cc1,5.1,5.0,<1
COC(=O)C(O)C(=O)Cc1ccc(Cl)cc1,COC(O)C(=O)C(=O)Cc1ccc(Cl)cc1,19.6,18.9,<1
COC(=O)C(O)C(C)=O,COC(O)C(=O)C(C)=O,17.5,17.0,<1
COC(=O)C(O)C(C)=O,COC(=O)C(=O)C(C)O,5.4,5.6,<1
COC(=O)C(O)C(C)=O,C=C(O)C(O)=C(O)OC,32.6,33.4,<1
COC(=O)C(O)C(C)=O,COC(=O)C(O)=C(C)O,0.2,0.8,21